Spring of single atoms of Br and K, K12Br12, calculated

Start (Å):
K (3.72, 2.92, 0.65); Br (1.29, 4.43, 1.28); K (-1.70, 4.38, 1.88); Br (-4.01, 2.42, 2.56); K (-4.66, -0.40, 3.13); Br (-3.50, -3.06, 3.67); K (-0.97, -4.50, 4.35); Br (2.10, -4.17, 4.97); K (4.06, -2.12, 5.67); Br (4.67, 0.87, 6.30); K (3.17, 3.45, 7.04); Br (0.50, 4.70, 7.68); K (-2.33, 3.95, 8.19); Br (-4.44, 1.76, 8.81); K (-4.37, -1.25, 9.43); Br (-2.89, -3.59, 10.13); K (-0.10, -4.87, 10.71); Br (2.69, -3.89, 11.34); K (4.58, -1.47, 11.97); Br (4.38, 1.65, 12.59); K (2.63, 3.89, 13.20); Br (-0.30, 4.62, 13.97); K (-3.05, 3.53, 14.54); Br (-4.72, 1.06, 15.16)

Relaxed: K12Br12
Energy released: 588 kJ/mol, ±2%